# Bond lengths and angles (calculated, isolated molecules, atoms numbered as in the SMILES, hydrogens last)

## CON(CN)[C@]12CC[C@H]1[C@@H](O[C@]1(N(C)C)NCC[C@H]1NN)CC2

bond: length (Å)
C1-O2: 1.415
O2-N3: 1.443
N3-C4: 1.469
C4-N5: 1.438
N3-C6: 1.459
C6-C7: 1.553
C7-C8: 1.546
C8-C9: 1.547
C9-C10: 1.526
C10-O11: 1.417
O11-C12: 1.437
C12-N13: 1.443
N13-C14: 1.459
N13-C15: 1.459
C12-N16: 1.451
N16-C17: 1.481
C17-C18: 1.536
C18-C19: 1.522
C19-N20: 1.456
N20-N21: 1.424
C10-C22: 1.524
C22-C23: 1.527
C9-C6: 1.560
C19-C12: 1.540
C23-C6: 1.536

angle: value (degrees)
C1-O2-N3: 108.5
O2-N3-C4: 104.9
O2-N3-C6: 106.9
C4-N3-C6: 111.3
N3-C4-N5: 114.2
N3-C6-C7: 118.3
N3-C6-C9: 116.5
N3-C6-C23: 110.4
C7-C6-C9: 89.8
C7-C6-C23: 114.1
C9-C6-C23: 105.7
C6-C7-C8: 89.8
C7-C8-C9: 90.6
C8-C9-C10: 115.8

## CON(CN)[C@]12CC[C@H]1[C@@H](O[C@]1(N(C)C)NCC[C@@H]1NN)CC2

bond: length (Å)
C1-O2: 1.416
O2-N3: 1.437
N3-C4: 1.456
C4-N5: 1.452
N3-C6: 1.458
C6-C7: 1.549
C7-C8: 1.548
C8-C9: 1.546
C9-C10: 1.527
C10-O11: 1.420
O11-C12: 1.419
C12-N13: 1.460
N13-C14: 1.460
N13-C15: 1.455
C12-N16: 1.445
N16-C17: 1.460
C17-C18: 1.520
C18-C19: 1.530
C19-N20: 1.447
N20-N21: 1.431
C10-C22: 1.524
C22-C23: 1.527
C9-C6: 1.573
C19-C12: 1.548
C23-C6: 1.529

angle: value (degrees)
C1-O2-N3: 108.8
O2-N3-C4: 104.6
O2-N3-C6: 107.4
C4-N3-C6: 113.8
N3-C4-N5: 108.9
N3-C6-C7: 113.7
N3-C6-C9: 120.6
N3-C6-C23: 112.6
C7-C6-C9: 89.6
C7-C6-C23: 112.1
C9-C6-C23: 106.1
C6-C7-C8: 90.2
C7-C8-C9: 90.7
C8-C9-C10: 115.1

## N#Cc1ccc(C=C=Cc2cccs2)cc1

bond: length (Å)
N1#C2: 1.158
C2-C3: 1.433
C3:C4: 1.394
C4:C5: 1.387
C5:C6: 1.396
C6-C7: 1.470
C7=C8: 1.312
C8=C9: 1.313
C9-C10: 1.456
C10:C11: 1.372
C11:C12: 1.420
C12:C13: 1.365
C13:S14: 1.713
C6:C15: 1.399
C15:C16: 1.382
C16:C3: 1.399
S14:C10: 1.722

angle: value (degrees)
N1-C2-C3: 179.9
C2-C3-C4: 120.0
C2-C3-C16: 119.9
C4-C3-C16: 120.0
C3-C4-C5: 119.6
C4-C5-C6: 120.8
C5-C6-C7: 119.4
C5-C6-C15: 119.0
C7-C6-C15: 121.6
C6-C7-C8: 124.4
C7-C8-C9: 178.3
C8-C9-C10: 125.0
C9-C10-C11: 126.6
C9-C10-S14: 122.4

## CC(C)(C)CN(CF)c1ccnc2ncnnc12

bond: length (Å)
C1-C2: 1.527
C2-C3: 1.529
C2-C4: 1.524
C2-C5: 1.538
C5-N6: 1.471
N6-C7: 1.413
C7-F8: 1.403
N6-C9: 1.383
C9:C10: 1.383
C10:C11: 1.408
C11:N12: 1.315
N12:C13: 1.353
C13:N14: 1.350
N14:C15: 1.310
C15:N16: 1.358
N16:N17: 1.301
N17:C18: 1.353
C18:C9: 1.440
C18:C13: 1.418

angle: value (degrees)
C1-C2-C3: 108.9
C1-C2-C4: 109.4
C1-C2-C5: 111.6
C3-C2-C4: 109.5
C3-C2-C5: 105.6
C4-C2-C5: 111.7
C2-C5-N6: 117.2
C5-N6-C7: 118.3
C5-N6-C9: 124.4
C7-N6-C9: 116.8
N6-C7-F8: 114.0
N6-C9-C10: 121.0
N6-C9-C18: 123.9
C10-C9-C18: 115.0